**Hydrolysis of the C(=O)-N bond with O by substituent, calculated (gas phase, 298.15 K, ±3 kJ/mol)**

substituent,molecule,product,reaction enthalpy (kJ/mol)
cyclopropyl,NCNC(=O)C(N)C1CC1,NC(C(=O)O)C1CC1 + NCN,37.8
hydroxy,NCNC(=O)C(N)O,NC(O)C(=O)O + NCN,44.6
acetoxy,CC(=O)OC(N)C(=O)NCN,CC(=O)OC(N)C(=O)O + NCN,44.5
phenyl,NCNC(=O)C(N)c1ccccc1,NC(C(=O)O)c1ccccc1 + NCN,38.4
carboxy,NCNC(=O)C(N)C(=O)O,NC(C(=O)O)C(=O)O + NCN,45.9
fluoro,NCNC(=O)C(N)F,NC(F)C(=O)O + NCN,37.3
nitro,NCNC(=O)C(N)[N+](=O)[O-],NC(C(=O)O)[N+](=O)[O-] + NCN,45.0
methoxycarbonyl,COC(=O)C(N)C(=O)NCN,COC(=O)C(N)C(=O)O + NCN,39.3
chloro,NCNC(=O)C(N)Cl,NC(Cl)C(=O)O + NCN,36.4
mercapto,NCNC(=O)C(N)S,NC(S)C(=O)O + NCN,37.4
ethynyl,C#CC(N)C(=O)NCN,C#CC(N)C(=O)O + NCN,39.8
acetyl,CC(=O)C(N)C(=O)NCN,CC(=O)C(N)C(=O)O + NCN,36.9